Distorted molecules, calculated positions (Å) and forces (eV/Å, ±0.009). Atoms in the order of the SMILES, hydrogens last

C[Si](C)(C)/C=C\C(=O)Cc1ccc(F)cc1

Energy above the relaxed shape: 1.77 eV

atom  x (Å)  y (Å)  z (Å)  Fx (eV/Å)  Fy (eV/Å)  Fz (eV/Å)
C1    2.97   0.01   0.10   -2.26      -1.96      1.07
Si2   2.23   1.76   0.19   -0.23      -2.00      -0.72
C3    2.37   2.53   1.83   1.24       -0.51      1.51
C4    3.22   2.75   -1.01  -2.21      -2.31      -4.15
C5    0.46   1.70   -0.47  0.26       1.35       -2.37
C6    -0.66  1.05   -0.16  1.41       -0.09      2.39
C7    -0.65  0.24   1.13   -1.73      -0.22      -1.80
O8    0.34   0.07   1.78   1.01       0.00       0.94
C9    -1.97  -0.44  1.42   -0.81      0.69       -0.06
C10   -2.32  -1.40  0.32   1.76       -2.43      0.13
C11   -1.45  -2.52  0.17   -2.97      -0.81      -2.33
C12   -1.76  -3.51  -0.80  -1.51      2.47       -0.07
C13   -2.87  -3.37  -1.71  2.41       4.10       4.57
F14   -3.02  -4.25  -2.59  -0.98      -2.71      -3.03
C15   -3.62  -2.19  -1.61  -0.28      -1.35      0.48
C16   -3.40  -1.32  -0.53  0.52       0.97       -0.37
H17   2.80   -0.49  -0.91  0.67       0.82       1.25
H18   3.99   0.04   0.45   0.70       -0.06      -0.47
H19   2.46   -0.72  0.88   0.85       1.68       -1.64
H20   1.79   1.97   2.59   0.47       0.41       -0.48
H21   1.98   3.54   1.77   -0.11      0.58       0.15
H22   3.47   2.58   2.14   -1.60      -0.02      -0.39
H23   3.19   2.33   -2.20  0.10       0.79       3.29
H24   2.83   3.71   -1.11  -0.64      2.03       -0.06
H25   4.20   2.80   -0.72  2.88       0.14       0.71
H26   0.36   2.31   -1.43  0.14       -0.60      1.29
H27   -1.58  1.25   -0.61  -1.01      -0.11      -0.79
H28   -2.77  0.30   1.36   0.12       0.34       0.55
H29   -1.95  -0.90  2.41   0.00       0.03       -0.24
H30   -0.66  -2.76  0.81   1.36       0.18       1.06
H31   -1.11  -4.30  -0.97  1.01       -1.52      -0.06
H32   -4.49  -2.08  -2.23  -0.11      0.24       -0.25
H33   -3.99  -0.41  -0.44  -0.44      -0.11      -0.12

Bond to hydrogen, length, relaxed length, force on H away from its neighbour:
C1–H17 1.14 1.09 -1.57
C1–H18 1.08 1.09 0.51
C1–H19 1.18 1.09 -2.48
C3–H20 1.11 1.09 -0.78
C3–H21 1.08 1.09 0.57
C3–H22 1.14 1.10 -1.65
C4–H23 1.26 1.09 -3.37
C4–H24 1.04 1.09 2.12
C4–H25 1.02 1.09 2.97
C5–H26 1.14 1.08 -1.42
C6–H27 1.04 1.08 1.21
C9–H28 1.09 1.09 0.11
C9–H29 1.09 1.10 -0.23
C11–H30 1.04 1.08 1.64
C12–H31 1.04 1.07 1.80
C15–H32 1.07 1.08 0.26
C16–H33 1.09 1.08 0.14

C[Si](C)(C)CC(=O)c1ccc(N)cc1

Energy above the relaxed shape: 7.49 eV

atom  x (Å)  y (Å)  z (Å)  Fx (eV/Å)  Fy (eV/Å)  Fz (eV/Å)
C1    -2.61  2.40   -2.06  6.91       0.79       1.88
Si2   -1.84  1.16   -0.57  -2.56      7.19       0.15
C3    -1.83  -0.43  -1.02  4.48       -4.65      -2.87
C4    -3.00  1.40   0.93   -3.40      4.43       -3.28
C5    -0.18  1.76   -0.06  -0.68      6.13       -2.91
C6    0.26   1.13   1.13   5.82       -6.08      -10.11
O7    0.16   1.47   2.17   -1.96      3.34       10.84
C8    1.24   -0.15  0.81   -1.05      -0.36      1.80
C9    1.75   -0.55  -0.44  -7.00      8.32       -0.31
C10   2.35   -1.64  -0.72  6.53       -7.06      -0.43
C11   2.96   -2.39  0.39   -4.82      5.78       1.03
N12   3.84   -3.38  0.29   0.46       0.10       -6.91
C13   2.48   -1.82  1.70   8.14       -11.46     -0.54
C14   1.58   -1.00  1.97   -3.11      5.44       -7.06
H15   -1.84  2.33   -2.94  -1.38      0.20       1.43
H16   -3.46  1.99   -2.35  -4.01      -1.18      -1.23
H17   -2.58  3.46   -1.68  -0.53      -1.27      -0.57
H18   -1.38  -1.08  -0.31  0.07       -0.56      1.09
H19   -2.67  -0.84  -1.36  -3.98      -1.54      -0.82
H20   -1.16  -0.73  -1.92  -0.52      1.08       1.02
H21   -3.15  2.60   1.26   0.70       -2.96      -1.02
H22   -2.62  0.96   1.75   0.72       -1.88      2.95
H23   -4.12  1.13   0.62   2.45       0.04       0.95
H24   0.45   2.00   -1.03  -0.70      -1.38      2.24
H25   -0.38  2.94   0.26   0.06       -2.73      -0.59
H26   1.25   0.15   -1.30  1.76       -1.95      1.64
H27   2.76   -1.87  -1.72  -0.68      0.10       0.37
H28   3.70   -3.80  -0.78  0.96       0.87       3.86
H29   3.77   -4.02  0.97   -0.08      -2.95      2.64
H30   2.91   -2.59  2.54   -0.91      2.23       -1.37
H31   1.42   -0.60  2.82   -1.67      1.99       6.13

Bond to hydrogen, length, relaxed length, force on H away from its neighbour:
C1–H15 1.17 1.09 -1.99
C1–H16 0.99 1.09 4.30
C1–H17 1.13 1.08 -1.40
C3–H18 1.06 1.10 1.10
C3–H19 0.99 1.09 4.28
C3–H20 1.16 1.09 -1.37
C4–H21 1.25 1.09 -3.19
C4–H22 1.01 1.08 3.50
C4–H23 1.19 1.10 -2.56
C5–H24 1.18 1.09 -2.49
C5–H25 1.24 1.09 -2.76
C9–H26 1.22 1.09 -3.01
C10–H27 1.10 1.08 -0.61
N12–H28 1.16 1.00 -4.00
N12–H29 0.94 1.01 3.94
C13–H30 1.22 1.08 -2.68
C14–H31 0.95 1.08 6.58